# Isomers of C11H20N2OSi, calculated (isolated molecules, 298.15 K, ±1 kJ/mol)

{"isomer": "C[Si](C)(C)[C@H](c1ccccc1)[C@@H](O)NN", "relative_enthalpy_kj_per_mol": 0}
{"isomer": "C[Si](C)(C)[C@H](c1ccccc1)[C@H](O)NN", "relative_enthalpy_kj_per_mol": 5}